**Enthalpies of isomers of C10H14N2O3 (computed, gas phase, 298.15 K, ±3 kJ/mol)**

{"isomer": "C[N+](C)([O-])CCc1ccc([N+](=O)[O-])cc1", "enthalpy_above_the_lowest_of_these_kj_per_mol": 491.8}
{"isomer": "Cc1cc(O)cc([N+](=O)[O-])c1CN(C)C", "enthalpy_above_the_lowest_of_these_kj_per_mol": 307.0}
{"isomer": "CN(C)C[C@H](O)c1ccc([N+](=O)[O-])cc1", "enthalpy_above_the_lowest_of_these_kj_per_mol": 304.8}
{"isomer": "CCC[C@](N)(O)c1ccc([N+](=O)[O-])cc1", "enthalpy_above_the_lowest_of_these_kj_per_mol": 233.7}
{"isomer": "CO[C@H]1CC[C@@H]2N[C@]2(C(=O)O)[C@H](C#N)C1", "enthalpy_above_the_lowest_of_these_kj_per_mol": 100.7}
{"isomer": "CC(=O)CCNC(=O)[C@H](N)c1ccco1", "enthalpy_above_the_lowest_of_these_kj_per_mol": 24.0}
{"isomer": "NC(=O)COCOCc1ccc(N)cc1", "enthalpy_above_the_lowest_of_these_kj_per_mol": 13.0}
{"isomer": "COc1ccc(NC(=O)NCCO)cc1", "enthalpy_above_the_lowest_of_these_kj_per_mol": 0.0}